Computed proton affinities of CC(C)(C)C1CCSN1 (gas phase, 298.15 K, from a machine-learned potential, ±0.02 eV)

| ion formed | atom | proton affinity (eV) |
| --- | --- | --- |
| CC(C)(C)C1CCS[NH2+]1 | N | 9.626 |
| CC(C)(C)C1CC[SH+]N1 | S | 8.996 |